Effects of one substituent, calculated (gas phase, 298.15 K, from a machine-learned potential, ±2 kJ/mol)

Bond dissociation enthalpy

| substituent | molecule | product | bond dissociation enthalpy (kJ/mol) |
| --- | --- | --- | --- |
| aminomethyl | NCCNC(=O)CCO | [CH2]CN + [NH]C(=O)CCO | 416.8 |
| isopropyl | CC(C)CNC(=O)CCO | [CH2]C(C)C + [NH]C(=O)CCO | 410.2 |
| methyl | CCNC(=O)CCO | [CH2]C + [NH]C(=O)CCO | 405.7 |
| methoxycarbonyl | COC(=O)CNC(=O)CCO | [CH2]C(=O)OC + [NH]C(=O)CCO | 395.5 |
| amino | NCNC(=O)CCO | [CH2]N + [NH]C(=O)CCO | 391.3 |
| dimethylamino | CN(C)CNC(=O)CCO | [CH2]N(C)C + [NH]C(=O)CCO | 381.9 |
| methylthio | CSCNC(=O)CCO | [CH2]SC + [NH]C(=O)CCO | 378.0 |
| benzyl | O=C(CCO)NCCc1ccccc1 | [NH]C(=O)CCO + [CH2]Cc1ccccc1 | 415.6 |
| methylsulfonyl | CS(=O)(=O)CNC(=O)CCO | [CH2]S(C)(=O)=O + [NH]C(=O)CCO | 426.3 |
| fluoro | O=C(CCO)NCF | [NH]C(=O)CCO + [CH2]F | 426.3 |
| carboxy | O=C(O)CNC(=O)CCO | [CH2]C(=O)O + [NH]C(=O)CCO | 390.4 |
| nitro | O=C(CCO)NC[N+](=O)[O-] | [NH]C(=O)CCO + [CH2][N+](=O)[O-] | 410.4 |
| cyano | N#CCNC(=O)CCO | [CH2]C#N + [NH]C(=O)CCO | 359.3 |
| tert-butyl | CC(C)(C)CNC(=O)CCO | [CH2]C(C)(C)C + [NH]C(=O)CCO | 413.1 |
| bromo | O=C(CCO)NCBr | [NH]C(=O)CCO + [CH2]Br | 405.0 |
| trifluoromethyl | O=C(CCO)NCC(F)(F)F | [NH]C(=O)CCO + [CH2]C(F)(F)F | 409.8 |
| acetyl | CC(=O)CNC(=O)CCO | [CH2]C(C)=O + [NH]C(=O)CCO | 390.7 |
| mercapto | O=C(CCO)NCS | [NH]C(=O)CCO + [CH2]S | 382.6 |
| H | CNC(=O)CCO | [CH3] + [NH]C(=O)CCO | 401.7 |
| carbamoyl | NC(=O)CNC(=O)CCO | [CH2]C(N)=O + [NH]C(=O)CCO | 402.3 |
| phenyl | O=C(CCO)NCc1ccccc1 | [NH]C(=O)CCO + [CH2]c1ccccc1 | 355.3 |
| ethyl | CCCNC(=O)CCO | [CH2]CC + [NH]C(=O)CCO | 407.8 |
| vinyl | C=CCNC(=O)CCO | [CH2]C=C + [NH]C(=O)CCO | 343.9 |
| formyl | O=CCNC(=O)CCO | [CH2]C=O + [NH]C(=O)CCO | 379.9 |
| acetamido | CC(=O)NCNC(=O)CCO | [CH2]NC(C)=O + [NH]C(=O)CCO | 397.9 |
| hydroxymethyl | O=C(CCO)NCCO | [NH]C(=O)CCO + [CH2]CO | 412.9 |
| methoxy | COCNC(=O)CCO | [CH2]OC + [NH]C(=O)CCO | 407.5 |
| acetoxy | CC(=O)OCNC(=O)CCO | [CH2]OC(C)=O + [NH]C(=O)CCO | 420.1 |
| ethynyl | C#CCNC(=O)CCO | C#C[CH2] + [NH]C(=O)CCO | 350.2 |
| chloro | O=C(CCO)NCCl | [NH]C(=O)CCO + [CH2]Cl | 400.2 |
| cyclopropyl | O=C(CCO)NCC1CC1 | [NH]C(=O)CCO + [CH2]C1CC1 | 396.2 |
| hydroxy | O=C(CCO)NCO | [NH]C(=O)CCO + [CH2]O | 409.4 |

| substituent | molecule | product | bond dissociation enthalpy (kJ/mol) |
| --- | --- | --- | --- |
| H | O=C=CCC1CCC1 | [CH]=C=O + [CH2]C1CCC1 | 382.6 |
| 4-methoxyphenyl | COc1ccc(C(=C=O)CC2CCC2)cc1 | COc1ccc([C]=C=O)cc1 + [CH2]C1CCC1 | 340.3 |
| 2-furyl | O=C=C(CC1CCC1)c1ccco1 | O=C=[C]c1ccco1 + [CH2]C1CCC1 | 328.3 |
| hydroxy | O=C=C(O)CC1CCC1 | O=C=[C]O + [CH2]C1CCC1 | 347.3 |
| methoxy | COC(=C=O)CC1CCC1 | CO[C]=C=O + [CH2]C1CCC1 | 343.4 |
| carboxy | O=C=C(CC1CCC1)C(=O)O | O=C=[C]C(=O)O + [CH2]C1CCC1 | 411.4 |
| methylsulfonyl | CS(=O)(=O)C(=C=O)CC1CCC1 | CS(=O)(=O)[C]=C=O + [CH2]C1CCC1 | 399.8 |

Deprotonation enthalpy

| substituent | molecule | product | deprotonation enthalpy (kJ/mol) |
| --- | --- | --- | --- |
| methylsulfonyl | CS(=O)(=O)COC(=O)C(N)C(F)(F)F | CS(=O)(=O)[CH-]OC(=O)C(N)C(F)(F)F | 1485.2 |
| nitro | NC(C(=O)OC[N+](=O)[O-])C(F)(F)F | NC(C(=O)O[CH-][N+](=O)[O-])C(F)(F)F | 1439.0 |
| carboxy | NC(C(=O)OCC(=O)O)C(F)(F)F | NC(C(=O)O[CH-]C(=O)O)C(F)(F)F | 1484.3 |
| cyano | N#CCOC(=O)C(N)C(F)(F)F | N#C[CH-]OC(=O)C(N)C(F)(F)F | 1492.5 |
| acetyl | CC(=O)COC(=O)C(N)C(F)(F)F | CC(=O)[CH-]OC(=O)C(N)C(F)(F)F | 1465.1 |
| carbamoyl | NC(=O)COC(=O)C(N)C(F)(F)F | NC(=O)[CH-]OC(=O)C(N)C(F)(F)F | 1517.2 |
| formyl | NC(C(=O)OCC=O)C(F)(F)F | NC(C(=O)O[CH-]C=O)C(F)(F)F | 1452.3 |
| methoxycarbonyl | COC(=O)COC(=O)C(N)C(F)(F)F | COC(=O)[CH-]OC(=O)C(N)C(F)(F)F | 1503.5 |